## Reaction energies, computed (gas phase, 298.15 K, ±3 kJ/mol)

| reaction | reaction enthalpy (kJ/mol) | ΔG (kJ/mol) |
| --- | --- | --- |
| OB(O)OCOC(F)(F)F + ClCl (chlorine) -> OB(O)OC(Cl)OC(F)(F)F + Cl (hydrogen chloride) | -109.2 | -106.3 |
| OB(O)OCS + ClCl (chlorine) -> OB(O)OC(S)Cl + Cl (hydrogen chloride) | -113.9 | -113.0 |
| OB(O)OCc1ccc(C(F)(F)F)cc1 + O[N+](=O)[O-] (nitric acid) -> O=[N+]([O-])c1cc(COB(O)O)ccc1C(F)(F)F + O (water) | -92.7 | -84.8 |
| OB(O)OCc1ccc(Cl)cc1 + ClCl (chlorine) -> OB(O)OCc1ccc(Cl)cc1Cl + Cl (hydrogen chloride) | -119.8 | -116.3 |
| OB(O)OCc1ccc(F)cc1 + ClCl (chlorine) -> OB(O)OC(Cl)c1ccc(F)cc1 + Cl (hydrogen chloride) | -130.2 | -128.2 |
| OB(O)OCc1ccccc1 + O[N+](=O)[O-] (nitric acid) -> O=[N+]([O-])c1cccc(COB(O)O)c1 + O (water) | -128.8 | -122.1 |
| OB(O)OCc1ccco1 + ClCl (chlorine) -> OB(O)OCc1cc(Cl)co1 + Cl (hydrogen chloride) | -111.6 | -108.6 |
| OB(O)OCc1ccncc1 + C (methane) -> COB(O)O + Cc1ccncc1 | 14.8 | 0.3 |